**Acidities of c1nc2c(o1)CNCC2 (computed, isolated molecules, 298.15 K, from a machine-learned potential, ±0.5 kcal/mol)**

| ion formed | atom | deprotonation enthalpy (kcal/mol) |
| --- | --- | --- |
| c1nc2c(o1)C[N-]CC2 | N | 381.9 |